Geometry, calculated (isolated molecules, Å, at the energy minimum)

13
C3H5NO4
O -1.08 -0.36 -0.58
H -2.74 -0.05 -1.67
O 3.01 -0.23 0.63
H -2.24 1.36 -0.69
C 0.79 -0.86 0.71
C 0.01 0.20 -0.05
H -1.35 0.95 -2.17
H 1.12 -1.64 0.04
C -1.90 0.54 -1.33
O 0.33 1.35 -0.15
O 1.88 0.24 2.43
N 2.00 -0.23 1.31
H 0.19 -1.26 1.52

Structure: COC(=O)C[N+](=O)[O-]

20
C6H12O2
C -0.02 -0.78 -1.24
C -1.00 -1.07 -0.11
H -0.56 -1.82 0.56
H 0.18 -1.69 -1.79
H -0.18 1.70 1.79
H -1.97 -0.04 1.50
H 0.57 1.82 -0.56
H 1.77 -0.91 -0.04
O -2.25 -1.53 -0.60
H 2.11 2.31 1.12
C -1.28 0.19 0.69
H 1.97 0.04 -1.51
H -0.50 -0.08 -1.93
H -1.78 0.91 0.04
O 2.26 1.52 0.60
C 0.02 0.78 1.23
H 0.50 0.08 1.93
C 1.00 1.06 0.11
H -2.10 -2.32 -1.12
C 1.28 -0.19 -0.70

Structure: O[C@@H]1CC[C@@H](O)CC1

16
C5H5F3O3
F -1.76 1.06 2.82
C 0.59 0.10 -1.34
F 0.26 1.79 2.66
H -0.06 0.79 -1.88
F -0.11 -0.33 2.86
C -0.57 0.80 2.31
C 0.02 -1.28 -1.48
H -0.60 -2.49 -2.76
C -0.60 0.66 0.78
O -0.17 -2.04 -0.56
C 0.74 0.50 0.11
O -1.65 0.71 0.20
H 1.27 1.44 0.21
H 1.31 -0.25 0.67
H 1.56 0.11 -1.84
O -0.25 -1.59 -2.76

Structure: O=C(O)CCC(=O)C(F)(F)F